# Conformers (computed, gas phase, atoms numbered as in the SMILES, hydrogens last, machine-learned potential, ±0.4 kJ/mol)

## CO[C@H]1CCC[C@H](Cc2ccccc2)C1

conformer: shape | ΔE (kJ/mol)
- 1: C1-O2-C3-C4 173°; C6-C7-C8-C9 175°; C7-C8-C9-C10 -70°; O2 on C3 axial; C8 on C7 equatorial | 0.00
- 2: C1-O2-C3-C4 67°; C6-C7-C8-C9 62°; C7-C8-C9-C10 72°; O2 on C3 axial; C8 on C7 equatorial | 2.15
- 3: C1-O2-C3-C4 166°; C6-C7-C8-C9 62°; C7-C8-C9-C10 -105°; O2 on C3 axial; C8 on C7 equatorial | 2.66
- 4: C1-O2-C3-C4 75°; C6-C7-C8-C9 176°; C7-C8-C9-C10 -70°; O2 on C3 axial; C8 on C7 equatorial | 3.12

## CO[C@H]1CCC[C@@H](Cl)C1

- 1: C1-O2-C3-C4 164°; O2 on C3 equatorial; Cl8 on C7 equatorial | 0.00
- 2: C1-O2-C3-C4 75°; O2 on C3 equatorial; Cl8 on C7 equatorial | 0.47
- 3: C1-O2-C3-C4 -66°; O2 on C3 equatorial; Cl8 on C7 equatorial | 8.39
- 4: C1-O2-C3-C4 173°; O2 on C3 axial; Cl8 on C7 axial | 8.75
- 5: C1-O2-C3-C4 76°; O2 on C3 axial; Cl8 on C7 axial | 13.30

## CO[C@H]1CCC[C@H](OC(C)=O)C1

- 1: C1-O2-C3-C4 74°; C6-C7-O8-C9 81°; C7-O8-C9-C10 -180°; O2 on C3 axial; O8 on C7 equatorial | 0.00
- 2: C1-O2-C3-C4 169°; C6-C7-O8-C9 82°; C7-O8-C9-C10 -180°; O2 on C3 axial; O8 on C7 equatorial | 0.20
- 3: C1-O2-C3-C4 76°; C6-C7-O8-C9 82°; C7-O8-C9-C10 -180°; O2 on C3 equatorial; O8 on C7 axial | 0.74
- 4: C1-O2-C3-C4 162°; C6-C7-O8-C9 82°; C7-O8-C9-C10 -179°; O2 on C3 equatorial; O8 on C7 axial | 1.24
- 5: C1-O2-C3-C4 76°; C6-C7-O8-C9 156°; C7-O8-C9-C10 179°; O2 on C3 equatorial; O8 on C7 axial | 1.59

## CO[C@H]1CCC[C@H](OP(=O)(OC)OC)C1

- 1: C1-O2-C3-C4 74°; C6-C7-O8-P9 146°; C7-O8-P9-O10 47°; O8-P9-O11-C12 169°; O8-P9-O13-C14 -85°; O2 on C3 axial; O8 on C7 equatorial | 0.00
- 2: C1-O2-C3-C4 69°; C6-C7-O8-P9 122°; C7-O8-P9-O10 47°; O8-P9-O11-C12 -84°; O8-P9-O13-C14 170°; O2 on C3 axial; O8 on C7 equatorial | 0.65
- 3: C1-O2-C3-C4 168°; C6-C7-O8-P9 -78°; C7-O8-P9-O10 32°; O8-P9-O11-C12 175°; O8-P9-O13-C14 -81°; O2 on C3 axial; O8 on C7 equatorial | 2.10
- 4: C1-O2-C3-C4 71°; C6-C7-O8-P9 157°; C7-O8-P9-O10 67°; O8-P9-O11-C12 117°; O8-P9-O13-C14 -170°; O2 on C3 axial; O8 on C7 equatorial | 5.64
- 5: C1-O2-C3-C4 163°; C6-C7-O8-P9 117°; C7-O8-P9-O10 -180°; O8-P9-O11-C12 84°; O8-P9-O13-C14 -85°; O2 on C3 equatorial; O8 on C7 axial | 7.10

## CO[C@H]1CCC[C@H](P(=O)(OC)OC)C1

- 1: C1-O2-C3-C4 172°; C6-C7-P8-O9 -63°; C7-P8-O10-C11 173°; C7-P8-O12-C13 -108°; O2 on C3 axial; P8 on C7 equatorial | 0.00
- 2: C1-O2-C3-C4 69°; C6-C7-P8-O9 53°; C7-P8-O10-C11 -91°; C7-P8-O12-C13 172°; O2 on C3 axial; P8 on C7 equatorial | 0.38
- 3: C1-O2-C3-C4 168°; C6-C7-P8-O9 51°; C7-P8-O10-C11 173°; C7-P8-O12-C13 -94°; O2 on C3 axial; P8 on C7 equatorial | 0.58
- 4: C1-O2-C3-C4 69°; C6-C7-P8-O9 56°; C7-P8-O10-C11 -177°; C7-P8-O12-C13 111°; O2 on C3 axial; P8 on C7 equatorial | 2.76
- 5: C1-O2-C3-C4 71°; C6-C7-P8-O9 -179°; C7-P8-O10-C11 -109°; C7-P8-O12-C13 177°; O2 on C3 axial; P8 on C7 equatorial | 3.33

## CO[C@H]1CCC[C@@H](P(=O)(OC)OC)C1

- 1: C1-O2-C3-C4 167°; C6-C7-P8-O9 178°; C7-P8-O10-C11 -96°; C7-P8-O12-C13 172°; O2 on C3 equatorial; P8 on C7 equatorial | 0.00
- 2: C1-O2-C3-C4 166°; C6-C7-P8-O9 -53°; C7-P8-O10-C11 -172°; C7-P8-O12-C13 97°; O2 on C3 equatorial; P8 on C7 equatorial | 0.59
- 3: C1-O2-C3-C4 72°; C6-C7-P8-O9 -54°; C7-P8-O10-C11 -174°; C7-P8-O12-C13 94°; O2 on C3 equatorial; P8 on C7 equatorial | 1.06
- 4: C1-O2-C3-C4 70°; C6-C7-P8-O9 61°; C7-P8-O10-C11 110°; C7-P8-O12-C13 -174°; O2 on C3 equatorial; P8 on C7 equatorial | 1.29
- 5: C1-O2-C3-C4 -62°; C6-C7-P8-O9 64°; C7-P8-O10-C11 -175°; C7-P8-O12-C13 110°; O2 on C3 equatorial; P8 on C7 equatorial | 8.43